## Geometry and vibrations (calculated, gas phase, Å, at the energy minimum)

### C#CCS(=O)(=O)NCCO, C5H9NO3S

Vibrational wavenumbers, cm⁻¹: 49, 55, 82, 117, 143, 204, 246, 283, 303, 328, 347, 396, 442, 464, 536, 574, 604, 652, 669, 754, 828, 903, 923, 969, 984, 1092, 1104, 1132, 1173, 1202, 1221, 1271, 1286, 1314, 1388, 1397, 1446, 1450, 1463, 1485, 1526, 2186, 3027, 3072, 3073, 3092, 3135, 3150, 3462, 3565, 3870
Zero-point energy: 92.1 kcal/mol
Entropy at 298.15 K (vibrations below 60 cm^-1 counted as 60): 441.2 J/(mol K)
Rotational constants (GHz): 1.706, 0.858, 0.667

19
C5H9NO3S
H -0.2716 0.2869 2.4564
C -0.5383 1.2186 1.9560
O 0.1482 -1.7519 0.7370
C 0.7746 -1.5271 -1.7735
C -1.7349 -1.1047 -2.5342
H 1.0361 -2.5847 -1.8001
O 2.4736 -1.1013 0.1184
H 1.4476 1.1210 0.2043
O 0.4601 2.2133 2.1557
C -0.6192 0.9876 0.4653
H 1.4803 -0.9665 -2.3832
H -0.8940 1.9150 -0.0357
H 0.7257 2.2060 3.0755
S 1.0623 -1.0214 -0.0820
H -1.5079 1.5603 2.3270
N 0.6624 0.5554 -0.0906
H -1.3693 0.2358 0.2369
H -2.7387 -0.9388 -2.8377
C -0.5970 -1.3034 -2.1954

### C#CCS(=O)(=O)NCCl, C4H6ClNO2S

Vibrational wavenumbers, cm⁻¹: 47, 65, 122, 124, 235, 256, 304, 323, 367, 412, 467, 521, 544, 593, 654, 676, 690, 743, 828, 910, 982, 999, 1145, 1181, 1210, 1251, 1290, 1336, 1414, 1442, 1468, 1494, 2187, 3071, 3128, 3134, 3204, 3462, 3586
Zero-point energy: 65.6 kcal/mol
Entropy at 298.15 K (vibrations below 60 cm^-1 counted as 60): 413.4 J/(mol K)
Rotational constants (GHz): 1.460, 1.074, 0.750

15
C4H6ClNO2S
H 1.6114 -0.7331 -0.0845
H -1.6657 -3.4104 -0.3966
S 0.1408 0.5973 1.1762
C 0.8981 -0.9562 0.7068
C -0.9336 -2.7087 -0.0821
Cl 0.6873 0.5718 -2.3970
H -1.5382 0.5323 -0.3050
H 0.6957 2.3760 -0.8754
C -0.0897 1.7217 -1.2318
O -0.8071 0.3235 2.1986
O 1.2037 1.5310 1.3440
H 1.4338 -1.2806 1.5990
C -0.0910 -1.9302 0.2826
N -0.7216 1.0981 -0.1236
H -0.8240 2.2675 -1.8111

### C#CCS(=O)(=O)NCO, C4H7NO3S

Vibrational wavenumbers, cm⁻¹: 69, 75, 127, 136, 237, 278, 304, 327, 371, 419, 466, 514, 544, 596, 621, 657, 676, 756, 864, 912, 983, 1034, 1083, 1097, 1172, 1205, 1257, 1290, 1391, 1400, 1442, 1446, 1460, 1516, 2187, 3072, 3089, 3134, 3152, 3461, 3572, 3794
Zero-point energy: 74.6 kcal/mol
Entropy at 298.15 K (vibrations below 60 cm^-1 counted as 60): 405.7 J/(mol K)
Rotational constants (GHz): 1.780, 1.332, 0.928

16
C4H7NO3S
C -0.3017 1.4717 1.1103
H -0.6687 -1.1472 -1.0068
C -1.5936 1.1344 0.5395
S 0.9178 0.1863 0.8788
H 0.8958 -2.5371 -0.1634
O 1.0142 -2.3461 -1.0997
H 1.9530 0.2015 -1.0567
N 1.0083 0.0234 -0.7437
H 0.3847 -0.9831 -2.4274
C -2.6599 0.8483 0.0600
O 2.1573 0.7280 1.3293
H 0.1175 2.3709 0.6633
C 0.3627 -1.1353 -1.3527
H -0.3610 1.6044 2.1906
H -3.6058 0.5988 -0.3532
O 0.3794 -1.0188 1.4319

### C#CCS(=O)(=O)NCS(C)(=O)=O, C5H9NO4S2

Vibrational wavenumbers, cm⁻¹: 32, 44, 68, 83, 115, 180, 194, 201, 266, 301, 308, 324, 330, 361, 391, 428, 459, 481, 523, 571, 590, 660, 680, 698, 747, 794, 866, 913, 951, 972, 982, 1005, 1146, 1174, 1181, 1203, 1228, 1289, 1320, 1361, 1375, 1401, 1442, 1448, 1453, 1459, 1472, 2187, 3066, 3072, 3073, 3133, 3160, 3172, 3185, 3459, 3570
Zero-point energy: 95.1 kcal/mol
Entropy at 298.15 K (vibrations below 60 cm^-1 counted as 60): 484.6 J/(mol K)
Rotational constants (GHz): 1.265, 0.486, 0.414

21
C5H9NO4S2
H -0.8456 0.7360 -0.6415
C -1.2086 -2.0205 -1.5514
S 0.4213 -0.4742 1.4529
C 0.7680 0.9506 2.4747
H 0.3636 0.7010 3.4555
H -2.1533 -1.5554 -1.2868
H -0.7514 4.0352 1.0610
N 0.9831 -0.0457 -0.0135
H 0.5559 1.2553 -1.6071
O -0.9977 -0.6065 1.3740
H -1.3521 -2.7921 -2.3046
O 1.2535 -1.5284 1.9275
C -0.3157 3.1540 1.4633
H -0.7139 -2.4290 -0.6756
O 1.1123 -1.4259 -2.5600
H 1.8518 1.0243 2.5424
C 0.1101 0.4271 -1.0553
S -0.1673 -0.8211 -2.3133
C 0.1750 2.1619 1.9363
O -0.8884 -0.1814 -3.3723
H 1.7997 -0.5653 -0.3061

### C#CCS(=O)(=O)NC[N+](=O)[O-], C4H6N2O4S

Vibrational wavenumbers, cm⁻¹: 55, 75, 88, 102, 130, 226, 238, 298, 323, 348, 374, 421, 460, 523, 549, 578, 609, 660, 684, 692, 770, 842, 902, 912, 983, 1067, 1180, 1201, 1214, 1262, 1288, 1359, 1410, 1418, 1441, 1470, 1494, 1632, 2188, 3069, 3104, 3129, 3185, 3458, 3603
Zero-point energy: 72.9 kcal/mol
Entropy at 298.15 K (vibrations below 60 cm^-1 counted as 60): 438.7 J/(mol K)
Rotational constants (GHz): 1.600, 0.809, 0.680

17
C4H6N2O4S
H -0.4055 0.5136 1.6904
O 2.0169 0.4575 1.0645
O -1.9365 -0.8588 -0.6179
H 2.0958 0.4206 -1.8316
H -1.2593 -0.9553 2.2297
H -1.0861 3.0849 -0.8931
C 1.1455 0.1504 -1.3706
O -2.7371 0.6123 0.7657
C -0.7757 -0.4609 1.3912
C -0.4417 2.2524 -1.0350
S 1.6142 -0.5907 0.1923
H 0.6722 -0.6316 -1.9625
O 2.4499 -1.6962 -0.1281
C 0.2819 1.3054 -1.2028
N -1.9123 -0.2077 0.4113
N 0.2618 -1.2487 0.8420
H 0.0160 -2.1470 0.4543

### C#CCS(=O)(=O)NCc1ccccc1, C10H11NO2S

Vibrational wavenumbers, cm⁻¹: 34, 46, 53, 74, 126, 174, 189, 242, 308, 322, 339, 348, 408, 409, 440, 451, 508, 543, 593, 619, 628, 647, 669, 711, 739, 768, 828, 835, 861, 908, 934, 978, 988, 990, 1009, 1019, 1049, 1085, 1112, 1174, 1175, 1201, 1203, 1239, 1254, 1280, 1334, 1361, 1387, 1401, 1446, 1458, 1484, 1494, 1534, 1634, 1654, 2182, 3068, 3075, 3129, 3136, 3168, 3182, 3190, 3200, 3210, 3462, 3587
Zero-point energy: 121.9 kcal/mol
Entropy at 298.15 K (vibrations below 60 cm^-1 counted as 60): 480.7 J/(mol K)
Rotational constants (GHz): 1.015, 0.502, 0.421

25
C10H11NO2S
H 0.2963 -2.7597 -2.4589
C 0.0870 -2.3499 -1.4810
C -1.3764 -2.1122 0.4156
C -2.4283 2.1528 0.8743
H -0.6540 2.3705 -1.8194
C 1.0175 -1.5187 -0.8647
H 1.9416 -1.2674 -1.3680
C -0.5244 1.7496 -0.9329
H 2.6869 -0.0596 0.4867
H -0.4618 0.7038 -1.2304
O 0.9851 3.5887 0.0928
H -0.6576 -0.8689 2.0060
S 1.0833 2.2190 -0.2811
C -0.4438 -1.2866 1.0300
O 2.0471 1.7540 -1.2255
H -2.3065 -2.3408 0.9162
C -1.5806 1.9706 0.0384
H -3.1900 2.3271 1.5930
H 0.6667 1.6244 1.8123
N 1.3149 1.3677 1.0822
C -1.1125 -2.6444 -0.8434
H 1.9439 -0.3218 2.0595
C 1.7451 -0.0334 1.0283
C 0.7585 -0.9791 0.3933
H -1.8380 -3.2857 -1.3233